## Dissociation curves, calculated (isolated molecules, molecules kept rigid in the shapes that they have in contact, zero with the same shapes far apart, from a machine-learned potential, ±0.004 eV)

### C#N and CSSC, H···S

{"distance_angstrom": 2.22, "interaction_energy_ev": -0.074}
{"distance_angstrom": 2.42, "interaction_energy_ev": -0.139}
{"distance_angstrom": 2.62, "interaction_energy_ev": -0.153}
{"distance_angstrom": 2.82, "interaction_energy_ev": -0.145}
{"distance_angstrom": 3.02, "interaction_energy_ev": -0.127}
{"distance_angstrom": 3.32, "interaction_energy_ev": -0.098}
{"distance_angstrom": 3.62, "interaction_energy_ev": -0.072}
{"distance_angstrom": 4.12, "interaction_energy_ev": -0.042}
{"distance_angstrom": 4.62, "interaction_energy_ev": -0.024}
{"distance_angstrom": 5.62, "interaction_energy_ev": -0.008}
{"distance_angstrom": 6.62, "interaction_energy_ev": -0.003}
{"distance_angstrom": 8.62, "interaction_energy_ev": 0.000}

### N[C@@H]1CC(=O)N1 and OC=O, O···H

{"distance_angstrom": 1.27, "interaction_energy_ev": -0.200}
{"distance_angstrom": 1.47, "interaction_energy_ev": -0.672}
{"distance_angstrom": 1.67, "interaction_energy_ev": -0.769}
{"distance_angstrom": 1.87, "interaction_energy_ev": -0.718}
{"distance_angstrom": 2.07, "interaction_energy_ev": -0.620}
{"distance_angstrom": 2.37, "interaction_energy_ev": -0.468}
{"distance_angstrom": 2.67, "interaction_energy_ev": -0.345}
{"distance_angstrom": 3.17, "interaction_energy_ev": -0.210}
{"distance_angstrom": 3.67, "interaction_energy_ev": -0.134}
{"distance_angstrom": 4.67, "interaction_energy_ev": -0.062}
{"distance_angstrom": 5.67, "interaction_energy_ev": -0.032}
{"distance_angstrom": 7.67, "interaction_energy_ev": -0.013}

### CP(C)CO[SiH3] and c1ccoc1, P···C

{"distance_angstrom": 3.33, "interaction_energy_ev": -0.074}
{"distance_angstrom": 3.53, "interaction_energy_ev": -0.155}
{"distance_angstrom": 3.73, "interaction_energy_ev": -0.174}
{"distance_angstrom": 3.93, "interaction_energy_ev": -0.164}
{"distance_angstrom": 4.13, "interaction_energy_ev": -0.143}
{"distance_angstrom": 4.43, "interaction_energy_ev": -0.109}
{"distance_angstrom": 4.73, "interaction_energy_ev": -0.081}
{"distance_angstrom": 5.23, "interaction_energy_ev": -0.047}
{"distance_angstrom": 5.73, "interaction_energy_ev": -0.028}
{"distance_angstrom": 6.73, "interaction_energy_ev": -0.011}
{"distance_angstrom": 7.73, "interaction_energy_ev": -0.005}
{"distance_angstrom": 9.73, "interaction_energy_ev": -0.002}

### C[N+](=O)[O-] and N#N, N···N

{"distance_angstrom": 2.66, "interaction_energy_ev": -0.015}
{"distance_angstrom": 2.86, "interaction_energy_ev": -0.062}
{"distance_angstrom": 3.06, "interaction_energy_ev": -0.071}
{"distance_angstrom": 3.26, "interaction_energy_ev": -0.066}
{"distance_angstrom": 3.46, "interaction_energy_ev": -0.056}
{"distance_angstrom": 3.76, "interaction_energy_ev": -0.041}
{"distance_angstrom": 4.06, "interaction_energy_ev": -0.029}
{"distance_angstrom": 4.56, "interaction_energy_ev": -0.017}
{"distance_angstrom": 5.06, "interaction_energy_ev": -0.010}
{"distance_angstrom": 6.06, "interaction_energy_ev": -0.004}
{"distance_angstrom": 7.06, "interaction_energy_ev": -0.002}
{"distance_angstrom": 9.06, "interaction_energy_ev": -0.001}